Conformers, computed (gas phase, atoms numbered as in the SMILES, hydrogens last, ±0.1 kcal/mol)

**C[Si](C)(C)[C@@H]1CC[C@H](OC(F)(F)F)C1**

conformer: shape | relative energy (kcal/mol)
- 1: C1-Si2-C5-C6 -56°; C7-C8-O9-C10 150°; C8-O9-C10-F11 176° | 0.00
- 2: C1-Si2-C5-C6 -56°; C7-C8-O9-C10 99°; C8-O9-C10-F11 -177° | 0.18
- 3: C1-Si2-C5-C6 176°; C7-C8-O9-C10 155°; C8-O9-C10-F11 176° | 0.49
- 4: C1-Si2-C5-C6 -58°; C7-C8-O9-C10 87°; C8-O9-C10-F11 -58° | 0.86
- 5: C1-Si2-C5-C6 176°; C7-C8-O9-C10 172°; C8-O9-C10-F11 -52° | 1.04

**C[Si](C)(C)[C@@H]1CC[C@@H](S)C1**

- 1: C1-Si2-C5-C6 179°; C7-C8-S9-H26 172° | 0.00
- 2: C1-Si2-C5-C6 178°; C7-C8-S9-H26 -60° | 0.01
- 3: C1-Si2-C5-C6 -56°; C7-C8-S9-H26 -65° | 0.10
- 4: C1-Si2-C5-C6 -61°; C7-C8-S9-H26 57° | 0.12
- 5: C1-Si2-C5-C6 64°; C7-C8-S9-H26 63° | 0.13

**C[Si](C)(C)[C@@H]1CC[C@H](S)C1**

- 1: C1-Si2-C5-C6 -62°; C7-C8-S9-H26 -179° | 0.00
- 2: C1-Si2-C5-C6 -177°; C7-C8-S9-H26 63° | 0.02
- 3: C1-Si2-C5-C6 59°; C7-C8-S9-H26 63° | 0.13
- 4: C1-Si2-C5-C6 -178°; C7-C8-S9-H26 -67° | 0.40
- 5: C1-Si2-C5-C6 178°; C7-C8-S9-H26 -62° | 0.87